**Reaction enthalpies from bond strengths (computed, isolated molecules, 298.15 K, bond dissociation enthalpies in kcal/mol, ±0.5 kcal/mol)**

NCCC(N)CF + water, O → hydroxylamine, NO + CCC(N)CF; broken N-C in NCCC(N)CF 85.5, O-H in water, O 118.6; formed N-O in hydroxylamine, NO 63.6, C-H in CCC(N)CF 101.1; ΔH 204.1 - 164.7 = 39.4 kcal/mol

NCCc1cccs1 + hydrogen chloride, Cl → ClCCc1cccs1 + ammonia, N; broken C-N in NCCc1cccs1 86.9, Cl-H in hydrogen chloride, Cl 103.0; formed C-Cl in ClCCc1cccs1 85.0, N-H in ammonia, N 107.2; ΔH 189.9 - 192.2 = -2.3 kcal/mol

C#CC(O)CC=O + hydrogen chloride, Cl → O=CCCl + hydroxymethylacetylene, C#CCO; broken C-C in C#CC(O)CC=O 68.7, Cl-H in hydrogen chloride, Cl 103.0; formed C-Cl in O=CCCl 74.6, C-H in hydroxymethylacetylene, C#CCO 83.6; ΔH 171.7 - 158.2 = 13.5 kcal/mol

C#CC(O)CCC#N + chlorine, ClCl → N#CCCCl + C#CC(O)Cl; broken C-C in C#CC(O)CCC#N 77.0, Cl-Cl in chlorine, ClCl 57.8; formed C-Cl in N#CCCCl 84.0, C-Cl in C#CC(O)Cl 68.4; ΔH 134.8 - 152.4 = -17.6 kcal/mol

C#CCC(O)CC#N + hydrogen peroxide, OO → water, O + C#CC(O)C(O)CC#N; broken H-C in C#CCC(O)CC#N 91.1, O-O in hydrogen peroxide, OO 50.1; formed H-O in water, O 118.6, C-O in C#CC(O)C(O)CC#N 84.6; ΔH 141.2 - 203.2 = -62.0 kcal/mol

C#CCC(O)CC(=O)O + methane, C → acetic acid, CC(=O)O + C#CCC(C)O; broken C-C in C#CCC(O)CC(=O)O 95.5, C-H in methane, C 104.7; formed C-C in acetic acid, CC(=O)O 93.8, C-H in C#CCC(C)O 103.0; ΔH 200.2 - 196.8 = 3.4 kcal/mol

C#CCC(O)CN + hydrogen chloride, Cl → C#CCC(Cl)CN + water, O; broken C-O in C#CCC(O)CN 99.6, Cl-H in hydrogen chloride, Cl 103.0; formed C-Cl in C#CCC(Cl)CN 86.9, O-H in water, O 118.6; ΔH 202.6 - 205.5 = -2.9 kcal/mol